**Conformers, calculated (gas phase, atoms numbered as in the SMILES, hydrogens last, machine-learned potential, ±0.1 kcal/mol)**

**COc1c[nH]c(/C=C\c2nc3c([nH]2)CCNC3)c1**

conformer	shape	energy above the lowest (kcal/mol)
1	C1-O2-C3-C4 -1°; N5-C6-C7-C8 0°; C7-C8-C9-N10 0°; hydrogen bond N5-H···N10 1.82 Å	0.00
2	C1-O2-C3-C4 1°; N5-C6-C7-C8 -1°; C7-C8-C9-N10 2°; hydrogen bond N5-H···N10 1.83 Å	0.16
3	C1-O2-C3-C4 179°; N5-C6-C7-C8 0°; C7-C8-C9-N10 1°; hydrogen bond N5-H···N10 1.82 Å	0.35

**COc1c[nH]c(N(C(=O)O)C(=O)[C@H]2CCN[C@]2(O)[N+](=O)[O-])c1**

conformer	shape	energy above the lowest (kcal/mol)
1	C1-O2-C3-C4 0°; N5-C6-N7-C8 -100°; C6-N7-C8-O9 -170°; N7-C8-O10-H28 -179°; C6-N7-C11-O12 -4°; hydrogen bond O18-H···O20 1.86 Å	0.00
2	C1-O2-C3-C4 1°; N5-C6-N7-C8 109°; C6-N7-C8-O9 168°; N7-C8-O10-H28 178°; C6-N7-C11-O12 -22°; hydrogen bond O18-H···O12 1.79 Å	0.35
3	C1-O2-C3-C4 -3°; N5-C6-N7-C8 -87°; C6-N7-C8-O9 171°; N7-C8-O10-H28 179°; C6-N7-C11-O12 -17°; hydrogen bond O18-H···O12 1.81 Å	0.61
4	C1-O2-C3-C4 178°; N5-C6-N7-C8 98°; C6-N7-C8-O9 -170°; N7-C8-O10-H28 2°; C6-N7-C11-O12 -2°; hydrogen bond O18-H···O21 1.99 Å	1.39
5	C1-O2-C3-C4 -1°; N5-C6-N7-C8 21°; C6-N7-C8-O9 5°; N7-C8-O10-H28 178°; C6-N7-C11-O12 43°; hydrogen bond N5-H···O9 2.07 Å	6.09

**COc1c[nH]c(N(C(=O)O)C(=O)[C@H]2CCN[C@@]2(O)[N+](=O)[O-])c1**

conformer	shape	energy above the lowest (kcal/mol)
1	C1-O2-C3-C4 1°; N5-C6-N7-C8 -97°; C6-N7-C8-O9 -2°; N7-C8-O10-H28 -3°; C6-N7-C11-O12 -176°; hydrogen bond N5-H···O20 2.26 Å; hydrogen bond O10-H···O12 1.63 Å; hydrogen bond N16-H···O21 2.07 Å	0.00
2	C1-O2-C3-C4 2°; N5-C6-N7-C8 116°; C6-N7-C8-O9 164°; N7-C8-O10-H28 178°; C6-N7-C11-O12 -19°; hydrogen bond N5-H···O21 2.24 Å	2.85
3	C1-O2-C3-C4 -177°; N5-C6-N7-C8 -126°; C6-N7-C8-O9 -158°; N7-C8-O10-H28 -177°; C6-N7-C11-O12 24°; hydrogen bond N5-H···O21 2.10 Å; hydrogen bond O18-H···O12 2.26 Å	4.78
4	C1-O2-C3-C4 2°; N5-C6-N7-C8 -55°; C6-N7-C8-O9 -4°; N7-C8-O10-H28 -179°; C6-N7-C11-O12 -22°	8.31

**COc1c[nH]c(OC)c1S(C)(=O)=O**

conformer	shape	energy above the lowest (kcal/mol)
1	C1-O2-C3-C4 -96°; N5-C6-O7-C8 114°; C6-C9-S10-C11 -113°	0.00
2	C1-O2-C3-C4 3°; N5-C6-O7-C8 -127°; C6-C9-S10-C11 122°	0.25
3	C1-O2-C3-C4 -4°; N5-C6-O7-C8 -113°; C6-C9-S10-C11 -126°	0.52

**COc1c[nH]cc1C#N**

conformer	shape	energy above the lowest (kcal/mol)
1	C1-O2-C3-C4 0°	0.00
2	C1-O2-C3-C4 179°	1.39

15
COc1c[nH]cc1C#N conformer 1, 0.00 kcal/mol
C 0.67 -2.27 -0.66
O 0.02 -1.52 0.35
C -0.03 -0.20 0.11
C 0.45 0.52 -0.96
N 0.14 1.85 -0.72
C -0.52 1.98 0.46
C -0.65 0.72 1.01
C -1.28 0.40 2.24
N -1.79 0.15 3.25
H 0.15 -2.16 -1.62
H 0.64 -3.30 -0.35
H 1.70 -1.94 -0.78
H 0.98 0.22 -1.84
H 0.37 2.61 -1.33
H -0.85 2.93 0.83

15
COc1c[nH]cc1C#N conformer 2, 1.39 kcal/mol
C -0.27 -1.41 1.84
O 0.03 -1.64 0.47
C 0.11 -0.56 -0.33
C 0.41 -0.66 -1.66
N 0.41 0.61 -2.18
C 0.13 1.52 -1.22
C -0.07 0.83 -0.03
C -0.39 1.48 1.19
N -0.65 2.04 2.17
H -1.24 -0.94 1.95
H 0.49 -0.78 2.31
H -0.28 -2.39 2.31
H 0.61 -1.53 -2.26
H 0.60 0.84 -3.14
H 0.08 2.57 -1.42

**COc1c[nH]cc1NC[C@H]1[C@H]2C[C@H](B(O)O)[C@H](S(C)(=O)=O)C[C@@H]12**

conformer	shape	energy above the lowest (kcal/mol)
1	C1-O2-C3-C4 -1°; C6-C7-N8-C9 121°; C7-N8-C9-C10 173°; N8-C9-C10-C11 -141°; C12-C13-B14-O15 -121°; hydrogen bond O15-H···O20 1.75 Å	0.00
2	C1-O2-C3-C4 1°; C6-C7-N8-C9 -12°; C7-N8-C9-C10 176°; N8-C9-C10-C11 -119°; C12-C13-B14-O15 -61°	3.70
3	C1-O2-C3-C4 1°; C6-C7-N8-C9 -89°; C7-N8-C9-C10 -64°; N8-C9-C10-C11 93°; C12-C13-B14-O15 116°	4.52
4	C1-O2-C3-C4 0°; C6-C7-N8-C9 -20°; C7-N8-C9-C10 -172°; N8-C9-C10-C11 77°; C12-C13-B14-O15 111°	5.06
5	C1-O2-C3-C4 2°; C6-C7-N8-C9 15°; C7-N8-C9-C10 -83°; N8-C9-C10-C11 -161°; C12-C13-B14-O15 -58°	6.30